Calculated geometry and vibrations of C=CCCOCc1ccc(C)cc1, C12H16O (isolated molecules, Å, at the energy minimum)

29
C12H16O
H 0.1012 -2.6269 1.7636
H -2.7099 2.2383 -2.8446
H -1.1359 3.1981 -2.9634
H 1.7509 2.0846 3.9875
H 0.1350 1.1286 -3.0945
C 0.8608 -1.0978 0.4692
H -1.3153 -0.8225 -3.8590
H -0.0017 1.9647 4.0642
H 1.8616 -2.2115 -1.0679
H -1.3053 -0.5120 -0.8329
H 0.9930 0.7863 4.9120
H -2.6540 -0.1688 -2.9144
H 1.6687 2.0403 1.4759
C 0.8452 -1.9505 -0.7745
C -1.5674 -0.2610 -2.9567
C 0.4873 -0.8111 2.8412
H 0.1663 -1.2237 3.7891
C -0.9446 1.0992 -3.0081
C -1.6310 2.2383 -2.9340
C -1.0986 -1.0620 -1.7569
H -1.6225 -2.0241 -1.7072
C 1.2995 0.2247 0.4041
C 0.4523 -1.6044 1.6971
O 0.2924 -1.2870 -1.8939
C 0.9200 0.5104 2.7812
H 1.6072 0.6327 -0.5497
C 0.9188 1.3827 4.0047
C 1.3259 1.0155 1.5438
H 0.3002 -2.8810 -0.5759

Harmonic vibrations (cm^-1): 13, 23, 27, 51, 75, 115, 153, 210, 242, 301, 308, 351, 376, 409, 412, 476, 494, 590, 649, 686, 716, 756, 819, 838, 848, 855, 871, 934, 956, 972, 987, 1005, 1025, 1037, 1040, 1051, 1065, 1093, 1129, 1151, 1170, 1198, 1232, 1245, 1253, 1272, 1302, 1316, 1327, 1343, 1363, 1395, 1418, 1424, 1445, 1458, 1481, 1497, 1499, 1502, 1525, 1555, 1626, 1666, 1694, 2986, 2997, 3030, 3039, 3043, 3086, 3089, 3106, 3128, 3140, 3164, 3167, 3169, 3181, 3190, 3233
Zero-point energy: 658.3 kJ/mol
Entropy at 298.15 K (vibrations below 60 cm^-1 counted as 60): 490.1 J/(mol K)
Rotational constants (GHz): 1.288, 0.423, 0.352